**Bond lengths and angles (computed, gas phase, atoms numbered as in the SMILES, hydrogens last)**

**ClCCOCOc1ccccc1**

{"bond": "Cl1-C2", "length_angstrom": 1.784}
{"bond": "C2-C3", "length_angstrom": 1.517}
{"bond": "C3-O4", "length_angstrom": 1.419}
{"bond": "O4-C5", "length_angstrom": 1.392}
{"bond": "C5-O6", "length_angstrom": 1.407}
{"bond": "O6-C7", "length_angstrom": 1.372}
{"bond": "C7:C8", "length_angstrom": 1.393}
{"bond": "C8:C9", "length_angstrom": 1.386}
{"bond": "C9:C10", "length_angstrom": 1.393}
{"bond": "C10:C11", "length_angstrom": 1.387}
{"bond": "C11:C12", "length_angstrom": 1.394}
{"bond": "C12:C7", "length_angstrom": 1.391}

{"angle": "Cl1-C2-C3", "value_degrees": 108.6}
{"angle": "C2-C3-O4", "value_degrees": 111.3}
{"angle": "C3-O4-C5", "value_degrees": 114.8}
{"angle": "O4-C5-O6", "value_degrees": 114.1}
{"angle": "C5-O6-C7", "value_degrees": 117.7}
{"angle": "O6-C7-C8", "value_degrees": 115.3}
{"angle": "O6-C7-C12", "value_degrees": 124.3}
{"angle": "C8-C7-C12", "value_degrees": 120.5}
{"angle": "C7-C8-C9", "value_degrees": 119.8}
{"angle": "C8-C9-C10", "value_degrees": 120.4}
{"angle": "C9-C10-C11", "value_degrees": 119.3}
{"angle": "C10-C11-C12", "value_degrees": 121.0}
{"angle": "C11-C12-C7", "value_degrees": 119.0}

**C#C/C=C/[C@@H](C=O)SC**

{"bond": "C1#C2", "length_angstrom": 1.207}
{"bond": "C2-C3", "length_angstrom": 1.424}
{"bond": "C3=C4", "length_angstrom": 1.339}
{"bond": "C4-C5", "length_angstrom": 1.487}
{"bond": "C5-C6", "length_angstrom": 1.509}
{"bond": "C6=O7", "length_angstrom": 1.207}
{"bond": "C5-S8", "length_angstrom": 1.834}
{"bond": "S8-C9", "length_angstrom": 1.802}

{"angle": "C1-C2-C3", "value_degrees": 178.8}
{"angle": "C2-C3-C4", "value_degrees": 123.2}
{"angle": "C3-C4-C5", "value_degrees": 122.6}
{"angle": "C4-C5-C6", "value_degrees": 114.2}
{"angle": "C4-C5-S8", "value_degrees": 114.0}
{"angle": "C6-C5-S8", "value_degrees": 103.3}
{"angle": "C5-C6-O7", "value_degrees": 123.7}
{"angle": "C5-S8-C9", "value_degrees": 100.4}